Computed conformers (isolated molecules, atoms numbered as in the SMILES, hydrogens last, ±0.1 kcal/mol):

CC#CC/N=C(\CCF)OC:

conformer,shape,energy above the lowest (kcal/mol)
1,C3-C4-N5-C6 78°; N5-C6-C7-C8 104°; C6-C7-C8-F9 -65°; N5-C6-O10-C11 -2°,0.00
2,C3-C4-N5-C6 76°; N5-C6-C7-C8 104°; C6-C7-C8-F9 -65°; N5-C6-O10-C11 -2°,0.00
3,C3-C4-N5-C6 70°; N5-C6-C7-C8 -131°; C6-C7-C8-F9 63°; N5-C6-O10-C11 2°,0.81
4,C3-C4-N5-C6 -177°; N5-C6-C7-C8 103°; C6-C7-C8-F9 -65°; N5-C6-O10-C11 -2°,1.68
5,C3-C4-N5-C6 77°; N5-C6-C7-C8 85°; C6-C7-C8-F9 63°; N5-C6-O10-C11 -2°,1.91

ON[C@@H]1CC[C@@H]2[C@@H](O)CCC[C@H]2NC1:

conformer,shape,energy above the lowest (kcal/mol)
1,H15-O1-N2-C3 -126°; O1-N2-C3-C4 -165°; C6-C7-O8-H24 176°; C5 on C6 equatorial; O8 on C7 equatorial; N13 on C12 equatorial,0.00
2,H15-O1-N2-C3 -123°; O1-N2-C3-C4 -58°; C6-C7-O8-H24 176°; C5 on C6 equatorial; O8 on C7 equatorial; N13 on C12 equatorial,0.72
3,H15-O1-N2-C3 -123°; O1-N2-C3-C4 70°; C6-C7-O8-H24 65°; C5 on C6 equatorial; O8 on C7 equatorial; N13 on C12 equatorial,1.08
4,H15-O1-N2-C3 125°; O1-N2-C3-C4 -75°; C6-C7-O8-H24 71°; C5 on C6 equatorial; O8 on C7 equatorial; N13 on C12 equatorial,1.30
5,H15-O1-N2-C3 125°; O1-N2-C3-C4 -179°; C6-C7-O8-H24 174°; C5 on C6 equatorial; O8 on C7 equatorial; N13 on C12 equatorial,1.83

ON[C@@H]1CC[C@@H]2[C@H](O)CCC[C@@H]2NC1:

conformer,shape,energy above the lowest (kcal/mol)
1,H15-O1-N2-C3 126°; O1-N2-C3-C4 180°; C6-C7-O8-H24 -47°; C5 on C6 equatorial; O8 on C7 axial; N13 on C12 axial; hydrogen bond O8-H···N13 1.98 Å,0.00
2,H15-O1-N2-C3 126°; O1-N2-C3-C4 -71°; C6-C7-O8-H24 -48°; C5 on C6 equatorial; O8 on C7 axial; N13 on C12 axial; hydrogen bond O8-H···N13 1.99 Å,0.77
3,H15-O1-N2-C3 -122°; O1-N2-C3-C4 68°; C6-C7-O8-H24 -179°; C5 on C6 equatorial; O8 on C7 axial; N13 on C12 axial; hydrogen bond N13-H···O8 2.09 Å,1.71
4,H15-O1-N2-C3 -126°; O1-N2-C3-C4 -169°; C6-C7-O8-H24 58°; C5 on C6 axial; O8 on C7 equatorial; N13 on C12 equatorial,2.12
5,H15-O1-N2-C3 -124°; O1-N2-C3-C4 -170°; C6-C7-O8-H24 74°; C5 on C6 equatorial; O8 on C7 axial; N13 on C12 axial; hydrogen bond N13-H···O8 2.16 Å,2.50

ON[C@@H]1CC[C@H]2[C@H](CCC[C@@H]2O)NC1:

conformer,shape,energy above the lowest (kcal/mol)
1,H15-O1-N2-C3 -124°; O1-N2-C3-C4 -160°; C10-C11-O12-H31 53°; C5 on C6 equatorial; N13 on C7 axial; O12 on C11 equatorial,0.00
2,H15-O1-N2-C3 127°; O1-N2-C3-C4 -70°; C10-C11-O12-H31 55°; C5 on C6 axial; N13 on C7 equatorial; O12 on C11 axial,0.59
3,H15-O1-N2-C3 -125°; O1-N2-C3-C4 -160°; C10-C11-O12-H31 178°; C5 on C6 equatorial; N13 on C7 axial; O12 on C11 equatorial,0.90
4,H15-O1-N2-C3 -124°; O1-N2-C3-C4 -59°; C10-C11-O12-H31 58°; C5 on C6 equatorial; N13 on C7 axial; O12 on C11 equatorial,1.08
5,H15-O1-N2-C3 127°; O1-N2-C3-C4 -70°; C10-C11-O12-H31 -57°; C5 on C6 axial; N13 on C7 equatorial; O12 on C11 axial,1.29